Calculated dissociation curves (gas phase, molecules kept rigid in the shapes that they have in contact, zero with the same shapes far apart, ±0.1 kcal/mol)

**CC(=O)[O-] (acetate) and OCCO (ethylene glycol), O···H**

| distance (Å) | interaction energy (kcal/mol) |
| --- | --- |
| 1.23 | -15.2 |
| 1.43 | -26.1 |
| 1.63 | -28.5 |
| 1.83 | -27.2 |
| 2.03 | -24.7 |
| 2.33 | -20.6 |
| 2.63 | -16.9 |
| 3.13 | -12.4 |
| 3.63 | -9.4 |
| 4.63 | -5.9 |
| 5.63 | -3.9 |
| 7.63 | -2.1 |

**COC (dimethyl ether) and C1=CCC=C1 (cyclopentadiene), C···C**

| distance (Å) | interaction energy (kcal/mol) |
| --- | --- |
| 3.16 | -1.2 |
| 3.36 | -2.8 |
| 3.56 | -3.2 |
| 3.76 | -3.0 |
| 3.96 | -2.6 |
| 4.26 | -1.9 |
| 4.56 | -1.4 |
| 5.06 | -0.8 |
| 5.56 | -0.4 |
| 6.56 | -0.1 |
| 7.56 | -0.1 |
| 9.56 | 0.0 |

**CC#N (acetonitrile) and c1ccc2[nH]ccc2c1 (indole), C···C**

| distance (Å) | interaction energy (kcal/mol) |
| --- | --- |
| 2.84 | -4.2 |
| 3.04 | -6.9 |
| 3.24 | -7.6 |
| 3.44 | -7.2 |
| 3.64 | -6.4 |
| 3.94 | -5.2 |
| 4.24 | -4.0 |
| 4.74 | -2.7 |
| 5.24 | -1.8 |
| 6.24 | -0.9 |
| 7.24 | -0.5 |
| 9.24 | -0.2 |

**c1ccoc1 (furan) and CC(N)=O (acetamide), C···N**

| distance (Å) | interaction energy (kcal/mol) |
| --- | --- |
| 2.96 | -2.1 |
| 3.16 | -3.8 |
| 3.36 | -4.2 |
| 3.56 | -4.0 |
| 3.76 | -3.5 |
| 4.06 | -2.7 |
| 4.36 | -2.1 |
| 4.86 | -1.3 |
| 5.36 | -0.8 |
| 6.36 | -0.4 |
| 7.36 | -0.2 |
| 9.36 | -0.1 |

**CC=O (acetaldehyde) and S=C=S (carbon disulfide), C···S**

| distance (Å) | interaction energy (kcal/mol) |
| --- | --- |
| 3.28 | -1.0 |
| 3.48 | -1.8 |
| 3.68 | -2.0 |
| 3.88 | -1.9 |
| 4.08 | -1.7 |
| 4.38 | -1.3 |
| 4.68 | -1.0 |
| 5.18 | -0.6 |
| 5.68 | -0.3 |
| 6.68 | -0.1 |
| 7.68 | -0.1 |
| 9.68 | 0.0 |

**Cc1ccc[nH]1 and N#Cc1ccccc1 (benzonitrile), C···C**

| distance (Å) | interaction energy (kcal/mol) |
| --- | --- |
| 2.91 | -2.9 |
| 3.11 | -5.4 |
| 3.31 | -6.0 |
| 3.51 | -5.6 |
| 3.71 | -4.9 |
| 4.01 | -3.8 |
| 4.31 | -2.8 |
| 4.81 | -1.6 |
| 5.31 | -0.9 |
| 6.31 | -0.3 |
| 7.31 | -0.1 |
| 9.31 | 0.0 |